**Reaction enthalpies from bond strengths (computed, gas phase, 298.15 K, bond dissociation enthalpies in kJ/mol, ±2 kJ/mol)**

Oc1ccc(Br)nc1 + hydrogen chloride, Cl -> Clc1ccc(Br)nc1 + water, O: ΔH -4 kJ/mol
  broken: C-O in Oc1ccc(Br)nc1 465, Cl-H in hydrogen chloride, Cl 431
  formed: C-Cl in Clc1ccc(Br)nc1 404, O-H in water, O 496